Conformers of C[S@](=O)/C(O)=C/C(=O)Cc1ccc([N+](=O)[O-])cc1 (computed, gas phase, atoms numbered as in the SMILES, hydrogens last, ±0.4 kJ/mol)

conformer: shape | energy above the lowest (kJ/mol)
- 1: C1-S2-C4-O5 -65°; S2-C4-O5-H22 -177°; C4-C6-C7-O8 -1°; C6-C7-C9-C10 -78°; C7-C9-C10-C11 -74°; hydrogen bond O5-H···O8 1.67 Å | 0.00
- 2: C1-S2-C4-O5 -65°; S2-C4-O5-H22 -177°; C4-C6-C7-O8 -1°; C6-C7-C9-C10 -83°; C7-C9-C10-C11 105°; hydrogen bond O5-H···O8 1.67 Å | 0.08
- 3: C1-S2-C4-O5 -64°; S2-C4-O5-H22 -176°; C4-C6-C7-O8 -1°; C6-C7-C9-C10 171°; C7-C9-C10-C11 71°; hydrogen bond O5-H···O8 1.68 Å | 2.78